Heats of reaction, calculated (isolated molecules, 298.15 K, machine-learned potential, ±0.03 eV):

{"reaction": "ON=Cc1ccc(Br)c(Cl)c1 + Cl ⇌ ON=Cc1ccc(Br)cc1 + ClCl", "type": "reverse of the chlorination of the aromatic ring", "delta_h_ev": 1.171}
{"reaction": "ON=Cc1ccc(Cl)cc1 + Br ⇌ ON=Cc1ccc(Br)cc1 + Cl", "type": "reverse of the exchange of bromine for chlorine", "delta_h_ev": -0.045}
{"reaction": "CC(O)C(O)c1ccc([N+](=O)[O-])cc1 + O ⇌ CC(O)C(O)c1ccccc1 + O[N+](=O)[O-]", "type": "reverse of the nitration of the aromatic ring with nitric acid", "delta_h_ev": 1.311}
{"reaction": "CC(O)c1ccccc1 + CCO ⇌ CC(O)C(O)c1ccccc1 + C", "type": "reverse of the exchange of groups with methane", "delta_h_ev": -0.372}
{"reaction": "O=[N+]([O-])c1scc(CO)c1Br + O ⇌ OCc1cscc1Br + O[N+](=O)[O-]", "type": "reverse of the nitration of the aromatic ring with nitric acid", "delta_h_ev": 0.974}
{"reaction": "OC(Cl)c1cscc1Br + Cl ⇌ OCc1cscc1Br + ClCl", "type": "reverse of the chlorination of a saturated carbon", "delta_h_ev": 1.388}
{"reaction": "CC1CCCC1 + CCC1(OC)SCOC1CO ⇌ COC1(CCC2CCCC2)SCOC1CO + C", "type": "reverse of the exchange of groups with methane", "delta_h_ev": -0.123}
{"reaction": "CO + COC1(CCC2CCCC2)SCOC1C ⇌ COC1(CCC2CCCC2)SCOC1CO + C", "type": "reverse of the exchange of groups with methane", "delta_h_ev": -0.188}
{"reaction": "C=CCNc1ccc(C#N)cc1 ⇌ C=CC=Nc1ccc(C#N)cc1 + [H][H]", "type": "reverse of the hydrogenation of the C=N bond", "delta_h_ev": 0.874}
{"reaction": "C=CC=Nc1ccc(C#N)cc1[N+](=O)[O-] + O ⇌ C=CC=Nc1ccc(C#N)cc1 + O[N+](=O)[O-]", "type": "reverse of the nitration of the aromatic ring with nitric acid", "delta_h_ev": 1.037}
{"reaction": "C=CN + CC=Cc1ccc(F)cc1 ⇌ NC=CC=Cc1ccc(F)cc1 + C", "type": "reverse of the exchange of groups with methane", "delta_h_ev": -0.402}
{"reaction": "NC=CC=Cc1ccc(F)c(Cl)c1 + Cl ⇌ NC=CC=Cc1ccc(F)cc1 + ClCl", "type": "reverse of the chlorination of the aromatic ring", "delta_h_ev": 1.172}